Calculated conformers (gas phase, atoms numbered as in the SMILES, hydrogens last, from a machine-learned potential, ±0.4 kJ/mol):

NC[C@@H]1C[C@@H](Cl)C[C@@H]1/C=C/c1ccc(F)nc1[C@@H](O)c1nn[nH]n1:

{"conformer": "1", "shape": "H25-N1-C2-C3 59°; N1-C2-C3-C4 -61°; C7-C8-C9-C10 -15°; C9-C10-C11-C12 -37°; N16-C17-C18-O19 -14°; hydrogen bond O19-H···N16 1.98 Å; hydrogen bond N23-H···N1 2.22 Å", "delta_e_kj_per_mol": 0.0}
{"conformer": "2", "shape": "H25-N1-C2-C3 50°; N1-C2-C3-C4 179°; C7-C8-C9-C10 130°; C9-C10-C11-C12 69°; N16-C17-C18-O19 143°; hydrogen bond O19-H···N1 1.92 Å", "delta_e_kj_per_mol": 4.5}
{"conformer": "3", "shape": "H25-N1-C2-C3 167°; N1-C2-C3-C4 56°; C7-C8-C9-C10 117°; C9-C10-C11-C12 -35°; N16-C17-C18-O19 -6°; hydrogen bond O19-H···N16 1.96 Å", "delta_e_kj_per_mol": 9.3}
{"conformer": "4", "shape": "H25-N1-C2-C3 -62°; N1-C2-C3-C4 -58°; C7-C8-C9-C10 122°; C9-C10-C11-C12 33°; N16-C17-C18-O19 -22°; hydrogen bond O19-H···N16 2.02 Å", "delta_e_kj_per_mol": 11.4}
{"conformer": "5", "shape": "H25-N1-C2-C3 176°; N1-C2-C3-C4 -167°; C7-C8-C9-C10 120°; C9-C10-C11-C12 -165°; N16-C17-C18-O19 -21°; hydrogen bond O19-H···N16 1.97 Å", "delta_e_kj_per_mol": 12.6}

NC[C@@H]1C[C@@H](Cl)C[C@@H]1/C=C\c1ccc(F)nc1[C@@H](O)c1nn[nH]n1:

{"conformer": "1", "shape": "H25-N1-C2-C3 54°; N1-C2-C3-C4 -73°; C7-C8-C9-C10 130°; C9-C10-C11-C12 -62°; N16-C17-C18-O19 -23°; hydrogen bond O19-H···N16 2.07 Å; hydrogen bond N23-H···N1 1.97 Å", "delta_e_kj_per_mol": 0.0}
{"conformer": "2", "shape": "H25-N1-C2-C3 75°; N1-C2-C3-C4 -178°; C7-C8-C9-C10 142°; C9-C10-C11-C12 -45°; N16-C17-C18-O19 -14°; hydrogen bond O19-H···N16 1.97 Å", "delta_e_kj_per_mol": 20.8}
{"conformer": "3", "shape": "H25-N1-C2-C3 67°; N1-C2-C3-C4 -165°; C7-C8-C9-C10 112°; C9-C10-C11-C12 -57°; N16-C17-C18-O19 -22°; hydrogen bond O19-H···N16 2.03 Å", "delta_e_kj_per_mol": 22.5}
{"conformer": "4", "shape": "H25-N1-C2-C3 -158°; N1-C2-C3-C4 55°; C7-C8-C9-C10 111°; C9-C10-C11-C12 -48°; N16-C17-C18-O19 -13°; hydrogen bond O19-H···N16 1.97 Å", "delta_e_kj_per_mol": 28.2}
{"conformer": "5", "shape": "H25-N1-C2-C3 -70°; N1-C2-C3-C4 -161°; C7-C8-C9-C10 133°; C9-C10-C11-C12 48°; N16-C17-C18-O19 -28°; hydrogen bond O19-H···N16 2.08 Å", "delta_e_kj_per_mol": 32.0}

NC[C@@H]1C[C@@H](Cl)C[C@H]1/C=C/c1ccc(F)nc1[C@@H](O)c1nn[nH]n1:

{"conformer": "1", "shape": "H25-N1-C2-C3 51°; N1-C2-C3-C4 56°; C7-C8-C9-C10 -119°; C9-C10-C11-C12 -29°; N16-C17-C18-O19 -11°; hydrogen bond O19-H···N16 1.99 Å; hydrogen bond N23-H···N1 2.06 Å", "delta_e_kj_per_mol": 0.0}
{"conformer": "2", "shape": "H25-N1-C2-C3 170°; N1-C2-C3-C4 -72°; C7-C8-C9-C10 69°; C9-C10-C11-C12 37°; N16-C17-C18-O19 115°; hydrogen bond N23-H···N1 1.85 Å", "delta_e_kj_per_mol": 10.1}
{"conformer": "3", "shape": "H25-N1-C2-C3 57°; N1-C2-C3-C4 -76°; C7-C8-C9-C10 14°; C9-C10-C11-C12 162°; N16-C17-C18-O19 -1°; hydrogen bond O19-H···N16 1.90 Å; hydrogen bond N23-H···N1 1.98 Å", "delta_e_kj_per_mol": 11.2}
{"conformer": "4", "shape": "H25-N1-C2-C3 93°; N1-C2-C3-C4 63°; C7-C8-C9-C10 -124°; C9-C10-C11-C12 -29°; N16-C17-C18-O19 -15°; hydrogen bond O19-H···N16 1.98 Å", "delta_e_kj_per_mol": 14.0}
{"conformer": "5", "shape": "H25-N1-C2-C3 177°; N1-C2-C3-C4 -179°; C7-C8-C9-C10 139°; C9-C10-C11-C12 118°; N16-C17-C18-O19 -10°; hydrogen bond O19-H···N16 1.96 Å", "delta_e_kj_per_mol": 29.3}

NC[C@@H]1C[C@@H](Cl)CN[C@@]2(Br)CSC[C@@H]2[C@H]1OC(=O)Cc1nnc[nH]1:

{"conformer": "1", "shape": "H25-N1-C2-C3 175°; N1-C2-C3-C4 -52°; C14-C15-O16-C17 -152°; C15-O16-C17-O18 1°; O16-C17-C19-C20 -157°; hydrogen bond N24-H···O18 2.14 Å", "delta_e_kj_per_mol": 0.0}
{"conformer": "2", "shape": "H25-N1-C2-C3 -159°; N1-C2-C3-C4 -56°; C14-C15-O16-C17 -116°; C15-O16-C17-O18 -2°; O16-C17-C19-C20 160°; hydrogen bond N24-H···O18 2.13 Å", "delta_e_kj_per_mol": 2.8}
{"conformer": "3", "shape": "H25-N1-C2-C3 -77°; N1-C2-C3-C4 -67°; C14-C15-O16-C17 -116°; C15-O16-C17-O18 1°; O16-C17-C19-C20 -158°; hydrogen bond N24-H···O18 2.13 Å", "delta_e_kj_per_mol": 4.6}
{"conformer": "4", "shape": "H25-N1-C2-C3 78°; N1-C2-C3-C4 -163°; C14-C15-O16-C17 -107°; C15-O16-C17-O18 3°; O16-C17-C19-C20 153°; hydrogen bond N24-H···O18 2.14 Å", "delta_e_kj_per_mol": 5.5}
{"conformer": "5", "shape": "H25-N1-C2-C3 -167°; N1-C2-C3-C4 -60°; C14-C15-O16-C17 -147°; C15-O16-C17-O18 1°; O16-C17-C19-C20 -146°; hydrogen bond N24-H···O18 2.18 Å", "delta_e_kj_per_mol": 7.1}

NC[C@@H]1C[C@@H](Cl)CN[C@@]2(Br)CSC[C@H]2[C@@H]1OC(=O)Cc1nnc[nH]1:

{"conformer": "1", "shape": "H25-N1-C2-C3 169°; N1-C2-C3-C4 -67°; C14-C15-O16-C17 112°; C15-O16-C17-O18 6°; O16-C17-C19-C20 -157°; hydrogen bond N24-H···O18 2.18 Å", "delta_e_kj_per_mol": 0.0}
{"conformer": "2", "shape": "H25-N1-C2-C3 161°; N1-C2-C3-C4 55°; C14-C15-O16-C17 116°; C15-O16-C17-O18 9°; O16-C17-C19-C20 -156°; hydrogen bond N24-H···O18 2.17 Å", "delta_e_kj_per_mol": 1.7}
{"conformer": "3", "shape": "H25-N1-C2-C3 -55°; N1-C2-C3-C4 -63°; C14-C15-O16-C17 117°; C15-O16-C17-O18 7°; O16-C17-C19-C20 -152°; hydrogen bond N24-H···O18 2.18 Å", "delta_e_kj_per_mol": 2.6}
{"conformer": "4", "shape": "H25-N1-C2-C3 -164°; N1-C2-C3-C4 -57°; C14-C15-O16-C17 149°; C15-O16-C17-O18 1°; O16-C17-C19-C20 103°", "delta_e_kj_per_mol": 4.2}
{"conformer": "5", "shape": "H25-N1-C2-C3 -159°; N1-C2-C3-C4 65°; C14-C15-O16-C17 120°; C15-O16-C17-O18 -4°; O16-C17-C19-C20 -49°; hydrogen bond N1-H···O18 2.24 Å; hydrogen bond N24-H···N1 1.98 Å", "delta_e_kj_per_mol": 5.6}

NC[C@@H]1C[C@H](Cl)CN[C@@]2(Br)CSC[C@@H]2[C@@H]1OC(=O)Cc1nnc[nH]1:

{"conformer": "1", "shape": "H25-N1-C2-C3 153°; N1-C2-C3-C4 55°; C14-C15-O16-C17 95°; C15-O16-C17-O18 -1°; O16-C17-C19-C20 -47°; hydrogen bond N24-H···N1 2.03 Å", "delta_e_kj_per_mol": 0.0}
{"conformer": "2", "shape": "H25-N1-C2-C3 -73°; N1-C2-C3-C4 68°; C14-C15-O16-C17 95°; C15-O16-C17-O18 -4°; O16-C17-C19-C20 -150°; hydrogen bond N24-H···O18 2.16 Å", "delta_e_kj_per_mol": 1.0}
{"conformer": "3", "shape": "H25-N1-C2-C3 146°; N1-C2-C3-C4 -180°; C14-C15-O16-C17 133°; C15-O16-C17-O18 1°; O16-C17-C19-C20 74°; hydrogen bond N1-H···O18 2.30 Å", "delta_e_kj_per_mol": 2.4}
{"conformer": "4", "shape": "H25-N1-C2-C3 83°; N1-C2-C3-C4 64°; C14-C15-O16-C17 111°; C15-O16-C17-O18 0°; O16-C17-C19-C20 165°; hydrogen bond N24-H···O18 2.12 Å", "delta_e_kj_per_mol": 5.3}
{"conformer": "5", "shape": "H25-N1-C2-C3 69°; N1-C2-C3-C4 -64°; C14-C15-O16-C17 96°; C15-O16-C17-O18 -2°; O16-C17-C19-C20 -20°", "delta_e_kj_per_mol": 13.6}